Vibrations of CP(C)C[C@H](CC=O)B(O)O, C6H14BO3P (computed, gas phase, harmonic)

Frequencies (harmonic, cm-1): 33, 62, 71, 81, 125, 156, 170, 173, 199, 206, 241, 275, 288, 295, 326, 439, 472, 582, 649, 672, 675, 704, 731, 740, 768, 770, 830, 868, 895, 916, 960, 968, 970, 1036, 1078, 1100, 1115, 1141, 1209, 1250, 1273, 1320, 1332, 1335, 1377, 1405, 1419, 1423, 1449, 1459, 1464, 1470, 1476, 1479, 1774, 2921, 2995, 3014, 3024, 3027, 3033, 3061, 3067, 3116, 3121, 3130, 3133, 3660, 3847
Zero-point energy: 128.4 kcal/mol
Entropy at 298.15 K (vibrations below 60 cm^-1 counted as 60): 492.5 J/(mol K)
Rotational constants (GHz): 0.993, 0.723, 0.478